Computed conformers (gas phase, atoms numbered as in the SMILES, hydrogens last, machine-learned potential, ±0.1 kcal/mol):

C=CC/N=C/C=C/Br:

{"conformer": "1", "shape": "C1-C2-C3-N4 -127°; C2-C3-N4-C5 121°; N4-C5-C6-C7 -180°", "delta_e_kcal_per_mol": 0.00}
{"conformer": "2", "shape": "C1-C2-C3-N4 5°; C2-C3-N4-C5 -118°; N4-C5-C6-C7 180°", "delta_e_kcal_per_mol": 0.04}
{"conformer": "3", "shape": "C1-C2-C3-N4 0°; C2-C3-N4-C5 178°; N4-C5-C6-C7 -179°", "delta_e_kcal_per_mol": 1.71}
{"conformer": "4", "shape": "C1-C2-C3-N4 6°; C2-C3-N4-C5 -117°; N4-C5-C6-C7 6°", "delta_e_kcal_per_mol": 2.10}

C=CC/N=C\C=C/Br:

{"conformer": "1", "shape": "C1-C2-C3-N4 8°; C2-C3-N4-C5 -87°; N4-C5-C6-C7 -175°", "delta_e_kcal_per_mol": 0.00}
{"conformer": "2", "shape": "C1-C2-C3-N4 130°; C2-C3-N4-C5 -88°; N4-C5-C6-C7 -179°", "delta_e_kcal_per_mol": 0.40}
{"conformer": "3", "shape": "C1-C2-C3-N4 0°; C2-C3-N4-C5 180°; N4-C5-C6-C7 180°", "delta_e_kcal_per_mol": 0.48}
{"conformer": "4", "shape": "C1-C2-C3-N4 -128°; C2-C3-N4-C5 127°; N4-C5-C6-C7 -180°", "delta_e_kcal_per_mol": 0.62}
{"conformer": "5", "shape": "C1-C2-C3-N4 -120°; C2-C3-N4-C5 -85°; N4-C5-C6-C7 -178°", "delta_e_kcal_per_mol": 0.87}

C=CC/N=C\C=C\Br:

{"conformer": "1", "shape": "C1-C2-C3-N4 8°; C2-C3-N4-C5 -87°; N4-C5-C6-C7 -177°", "delta_e_kcal_per_mol": 0.00}
{"conformer": "2", "shape": "C1-C2-C3-N4 0°; C2-C3-N4-C5 -180°; N4-C5-C6-C7 -180°", "delta_e_kcal_per_mol": 0.43}
{"conformer": "3", "shape": "C1-C2-C3-N4 -120°; C2-C3-N4-C5 -85°; N4-C5-C6-C7 -180°", "delta_e_kcal_per_mol": 0.78}
{"conformer": "4", "shape": "C1-C2-C3-N4 8°; C2-C3-N4-C5 -102°; N4-C5-C6-C7 44°", "delta_e_kcal_per_mol": 2.43}
{"conformer": "5", "shape": "C1-C2-C3-N4 1°; C2-C3-N4-C5 -151°; N4-C5-C6-C7 -37°", "delta_e_kcal_per_mol": 3.65}